# Computed isomers (isolated molecules, 298.15 K)

## C12H22N4S (±0.3 kcal/mol)

| isomer | enthalpy above the lowest of these (kcal/mol) |
| --- | --- |
| C1C[C@@H](/N=N/[C@@H]2CC[C@H]3CCSC[C@@H]3N2)CN1 | 0.0 |
| C1C[C@@H](/N=N/[C@H]2CC[C@@H]3CCSC[C@@H]3N2)CN1 | 3.8 |
| C1C[C@@H](/N=N/[C@H]2CC[C@H]3CCSC[C@H]3N2)CN1 | 8.1 |

## C8H14O4 (±0.5 kcal/mol)

| isomer | enthalpy above the lowest of these (kcal/mol) |
| --- | --- |
| CC(=O)C[C@@H](O)[C@@H](O)CC(C)=O | 0.0 |
| O=C(O)C[C@@H](O)[C@@H](O)CC1CC1 | 8.4 |

## C9H16O2S (±0.2 kcal/mol)

| isomer | enthalpy above the lowest of these (kcal/mol) |
| --- | --- |
| C=C[C@@H]1CCC[C@H](S(C)(=O)=O)C1 | 0.0 |
| C=C[C@@H]1CCC[C@@H](S(C)(=O)=O)C1 | 1.2 |